Calculated vibrations (isolated molecules, harmonic)

C=C[C@@H]1C(=O)OC[C@H]1S(C)(=O)=O, C7H10O4S

Vibrational wavenumbers, cm⁻¹: 38, 69, 79, 138, 150, 195, 203, 228, 262, 281, 298, 352, 428, 489, 534, 540, 546, 628, 682, 715, 778, 832, 886, 949, 958, 976, 988, 993, 1012, 1070, 1081, 1119, 1147, 1180, 1197, 1218, 1243, 1289, 1307, 1329, 1346, 1356, 1378, 1410, 1459, 1464, 1468, 1527, 1697, 1857, 3047, 3061, 3072, 3080, 3146, 3157, 3166, 3168, 3178, 3244
Zero-point energy: 4.630 eV
Entropy at 298.15 K (vibrations below 60 cm^-1 counted as 60): 454.8 J/(mol K)
Rotational constants (GHz): 1.271, 0.689, 0.505

CC(C)(C)c1nc(F)ccc1OCNO, C10H15FN2O2

Vibrational wavenumbers, cm⁻¹: 35, 50, 63, 104, 125, 163, 195, 205, 222, 250, 271, 303, 304, 323, 326, 368, 383, 397, 405, 424, 470, 506, 537, 578, 641, 668, 691, 785, 805, 831, 845, 870, 945, 953, 958, 963, 969, 973, 1041, 1048, 1056, 1116, 1120, 1165, 1212, 1244, 1245, 1257, 1282, 1301, 1313, 1329, 1382, 1397, 1402, 1421, 1426, 1447, 1483, 1489, 1493, 1496, 1497, 1510, 1512, 1518, 1533, 1632, 1643, 3032, 3032, 3035, 3041, 3100, 3100, 3103, 3118, 3132, 3144, 3146, 3213, 3230, 3492, 3830
Zero-point energy: 6.736 eV
Entropy at 298.15 K (vibrations below 60 cm^-1 counted as 60): 511.6 J/(mol K)
Rotational constants (GHz): 0.830, 0.432, 0.312

CC(=O)c1ccc(C(=O)O)s1, C7H6O3S

Vibrational wavenumbers, cm⁻¹: 58, 72, 98, 116, 129, 205, 227, 292, 399, 447, 451, 501, 553, 597, 606, 620, 673, 733, 765, 773, 839, 931, 943, 1046, 1048, 1079, 1112, 1193, 1250, 1297, 1349, 1395, 1397, 1477, 1486, 1499, 1571, 1736, 1798, 3049, 3121, 3169, 3221, 3237, 3778
Zero-point energy: 3.244 eV
Entropy at 298.15 K (vibrations below 60 cm^-1 counted as 60): 429.1 J/(mol K)
Rotational constants (GHz): 2.713, 0.552, 0.460

CSc1ccc(SC)[nH]1, C6H9NS2

Vibrational wavenumbers, cm⁻¹: 42, 55, 104, 127, 142, 154, 200, 279, 349, 363, 429, 539, 544, 644, 679, 718, 719, 798, 874, 954, 975, 976, 976, 992, 994, 1057, 1117, 1246, 1255, 1352, 1352, 1386, 1434, 1441, 1473, 1473, 1489, 1490, 1563, 3051, 3051, 3147, 3148, 3152, 3153, 3251, 3264, 3659
Zero-point energy: 3.821 eV
Entropy at 298.15 K (vibrations below 60 cm^-1 counted as 60): 423.6 J/(mol K)
Rotational constants (GHz): 3.015, 0.557, 0.534

COC(=O)[C@@H]1C[C@@H]([N+](=O)[O-])C(=O)O1, C6H7NO6

Vibrational wavenumbers, cm⁻¹: 30, 43, 62, 74, 133, 151, 169, 218, 242, 322, 341, 369, 427, 505, 534, 657, 695, 701, 772, 790, 812, 859, 900, 970, 979, 1029, 1050, 1074, 1108, 1173, 1186, 1212, 1218, 1251, 1276, 1309, 1328, 1370, 1399, 1415, 1484, 1497, 1498, 1507, 1626, 1808, 1880, 3073, 3093, 3147, 3150, 3160, 3161, 3194
Zero-point energy: 3.932 eV
Entropy at 298.15 K (vibrations below 60 cm^-1 counted as 60): 462.1 J/(mol K)
Rotational constants (GHz): 1.770, 0.463, 0.437